## Bond strengths (computed, isolated molecules, 298.15 K, machine-learned potential, ±0.6 kcal/mol)

### O=C(CB(O)O)SCC1CCC1

| bond | radicals formed | bond dissociation enthalpy (kcal/mol) |
| --- | --- | --- |
| C-C | O=[C]SCC1CCC1 + [CH2]B(O)O | 83.5 |
| C-B | [CH2]C(=O)SCC1CCC1 + O[B]O | 103.8 |
| B-O | O=C(C[B]O)SCC1CCC1 + hydroxyl radical, [OH] | 153.4 |
| C-S | O=[C]CB(O)O + [S]CC1CCC1 | 77.9 |
| C-S | O=C([S])CB(O)O + [CH2]C1CCC1 | 78.2 |
| C-C | [CH2]SC(=O)CB(O)O + [CH]1CCC1 | 85.9 |
| C-H | O=C([CH]B(O)O)SCC1CCC1 + hydrogen atom, [H] | 92.5 |
| O-H | [O]B(O)CC(=O)SCC1CCC1 + hydrogen atom, [H] | 117.7 |
| C-H | O=C(CB(O)O)S[CH]C1CCC1 + hydrogen atom, [H] | 96.3 |
| C-H | O=C(CB(O)O)SC[C]1CCC1 + hydrogen atom, [H] | 97.0 |
| C-H | O=C(CB(O)O)SCC1[CH]CC1 + hydrogen atom, [H] | 100.4 |
| C-H | O=C(CB(O)O)SCC1C[CH]C1 + hydrogen atom, [H] | 102.4 |

### CC(C)(C)c1c[nH]c2cc(S)ccc12

| bond | radicals formed | bond dissociation enthalpy (kcal/mol) |
| --- | --- | --- |
| C-C | methyl radical, [CH3] + C[C](C)c1c[nH]c2cc(S)ccc12 | 77.0 |
| C-C | tert-butyl radical, C[C](C)C + Sc1ccc2[c]c[nH]c2c1 | 106.7 |
| C-S | CC(C)(C)c1c[nH]c2c[c]ccc12 + sulfanyl radical, [SH] | 87.9 |
| C-H | [CH2]C(C)(C)c1c[nH]c2cc(S)ccc12 + hydrogen atom, [H] | 101.9 |
| C-H | CC(C)(C)c1[c][nH]c2cc(S)ccc12 + hydrogen atom, [H] | 118.8 |
| N-H | CC(C)(C)C1=C[N]c2cc(S)ccc21 + hydrogen atom, [H] | 89.1 |
| C-H | CC(C)(C)c1c[nH]c2[c]c(S)ccc12 + hydrogen atom, [H] | 113.7 |
| S-H | CC(C)(C)c1c[nH]c2cc([S])ccc12 + hydrogen atom, [H] | 77.5 |
| C-H | CC(C)(C)c1c[nH]c2cc(S)[c]cc12 + hydrogen atom, [H] | 113.2 |
| C-H | CC(C)(C)c1c[nH]c2cc(S)c[c]c12 + hydrogen atom, [H] | 111.8 |

### CP(C)N1CCCC1OC(F)(F)F

| bond | radicals formed | bond dissociation enthalpy (kcal/mol) |
| --- | --- | --- |
| C-P | methyl radical, [CH3] + C[P]N1CCCC1OC(F)(F)F | 72.5 |
| N-P | C[P]C + FC(F)(F)OC1CCC[N]1 | 79.3 |
| C-O | CP(C)N1[CH]CCC1 + [O]C(F)(F)F | 98.3 |
| C-O | CP(C)N1CCCC1[O] + F[C](F)F | 104.8 |
| C-F | CP(C)N1CCCC1O[C](F)F + fluorine atom, [F] | 127.3 |
| C-H | [CH2]P(C)N1CCCC1OC(F)(F)F + hydrogen atom, [H] | 97.8 |
| C-H | CP(C)N1[CH]CCC1OC(F)(F)F + hydrogen atom, [H] | 92.4 |
| C-H | CP(C)N1C[CH]CC1OC(F)(F)F + hydrogen atom, [H] | 98.5 |
| C-H | CP(C)N1CC[CH]C1OC(F)(F)F + hydrogen atom, [H] | 98.9 |
| C-H | CP(C)N1CCC[C]1OC(F)(F)F + hydrogen atom, [H] | 97.1 |